Deprotonation enthalpies (calculated, isolated molecules, 298.15 K, ±0.02 eV):

CSCC=NC[N+](=O)[O-]

| ion formed | atom | deprotonation enthalpy (eV) |
| --- | --- | --- |
| CSCC=N[CH-][N+](=O)[O-] | C | 14.822 |

N#Cc1c[nH]c2cc(C(=O)O)ccc12

| ion formed | atom | deprotonation enthalpy (eV) |
| --- | --- | --- |
| N#Cc1c[n-]c2cc(C(=O)O)ccc12 | N | 14.073 |
| N#Cc1c[nH]c2cc(C(=O)[O-])ccc12 | O | 14.516 |

C=C(C)C=NCN

| ion formed | atom | deprotonation enthalpy (eV) |
| --- | --- | --- |
| C=C(C)C=NC[NH-] | N | 16.925 |

CC(C)c1c[nH]c2ccccc12

| ion formed | atom | deprotonation enthalpy (eV) |
| --- | --- | --- |
| CC(C)c1c[n-]c2ccccc12 | N | 15.154 |

CC(=O)OC1CC(CN)OC1=O

| ion formed | atom | deprotonation enthalpy (eV) |
| --- | --- | --- |
| [CH2-]C(=O)OC1CC(CN)OC1=O | C | 15.582 |
| CC(=O)O[C-]1CC(CN)OC1=O | C | 15.706 |
| CC(=O)OC1CC(C[NH-])OC1=O | N | 16.456 |

CC(Br)CCS(C)=O

| ion formed | atom | deprotonation enthalpy (eV) |
| --- | --- | --- |
| CC(Br)C[CH-]S(C)=O | C | 15.926 |
| [CH2-]S(=O)CCC(C)Br | C | 16.047 |

CC(C)c1cc(C(N)=O)cc(CO)n1

| ion formed | atom | deprotonation enthalpy (eV) |
| --- | --- | --- |
| CC(C)c1cc(C([NH-])=O)cc(CO)n1 | N | 14.953 |
| CC(C)c1cc(C(N)=O)cc(C[O-])n1 | O | 15.714 |

CS(=O)(=O)COP(=O)(O)OP(=O)(O)O

| ion formed | atom | deprotonation enthalpy (eV) |
| --- | --- | --- |
| CS(=O)(=O)COP(=O)([O-])OP(=O)(O)O | O | 13.030 |
| CS(=O)(=O)COP(=O)(O)OP(=O)([O-])O | O | 13.222 |
| [CH2-]S(=O)(=O)COP(=O)(O)OP(=O)(O)O | C | 14.723 |
| CS(=O)(=O)[CH-]OP(=O)(O)OP(=O)(O)O | C | 14.807 |

CC(=O)OCC=CCO

| ion formed | atom | deprotonation enthalpy (eV) |
| --- | --- | --- |
| [CH2-]C(=O)OCC=CCO | C | 15.724 |
| CC(=O)OCC=CC[O-] | O | 16.039 |